## Enthalpies of isomers (calculated, gas phase, 298.15 K)

### C10H19FN4O4S (±0.3 kcal/mol)

isomer	relative enthalpy (kcal/mol)
CS[C@]12NCNC[C@]1(OCO)[C@@H](NC(C)=O)N[C@@H](F)O2	0.0
CS[C@]12NCNC[C@]1(OCO)[C@H](NC(C)=O)N[C@@H](F)O2	1.3
CS[C@]12NCNC[C@]1(OCO)[C@@H](NC(C)=O)N[C@H](F)O2	1.4
CS[C@]12NCNC[C@]1(OCO)[C@H](NC(C)=O)N[C@H](F)O2	5.3

### CH4BN5O3 (±0.5 kcal/mol)

isomer	relative enthalpy (kcal/mol)
NN(B(O)O)c1nnno1	0.0
OB(O)N(O)c1nnn[nH]1	0.1

### C9H13N6O2PS (±0.3 kcal/mol)

isomer	relative enthalpy (kcal/mol)
C[P@](CS(C)(=O)=O)n1cc(/C=C\c2nnc[nH]2)nn1	0.0
C[P@](CS(C)(=O)=O)n1cc(/C=C/c2nnc[nH]2)nn1	3.9

### C11H14O2S (±0.6 kcal/mol)

isomer	relative enthalpy (kcal/mol)
C=C(C)[C@H](O)CC(=O)Cc1cccs1	0.0
O=C(Cc1cccs1)C[C@H](O)C1CC1	8.0
CC#CCC(OC)(OC)c1cccs1	40.0

### C5H10N2O2 (±0.19 kcal/mol)

isomer	relative enthalpy (kcal/mol)
CC(C)/C=N/C[N+](=O)[O-]	0.0
CC(C)/C=N\C[N+](=O)[O-]	3.0

### C6H6F6O2S (±0.2 kcal/mol)

isomer	relative enthalpy (kcal/mol)
FC(F)(F)O[C@H]1CS[C@H](OC(F)(F)F)C1	0.0
FC(F)(F)O[C@H]1CS[C@@H](OC(F)(F)F)C1	0.9

### C20H38N2Si (±0.3 kcal/mol)

isomer	relative enthalpy (kcal/mol)
C[C@H](C[Si](C)(C)[C@H]1C[C@@H]2CNCC[C@@H]21)[C@@]12CCCN[C@@H]1CCC2	0.0
C[C@H](C[Si](C)(C)[C@H]1C[C@@H]2CNCC[C@@H]21)[C@@]12CCCN[C@H]1CCC2	5.0
C[C@H](C[Si](C)(C)[C@H]1C[C@H]2CNCC[C@@H]21)[C@@]12CCCN[C@@H]1CCC2	7.5
C[C@H](C[Si](C)(C)[C@H]1C[C@H]2CNCC[C@@H]21)[C@]12CCCN[C@@H]1CCC2	8.1

### C9H10O (±0.2 kcal/mol)

isomer	relative enthalpy (kcal/mol)
C#CC/C=C/C(=O)CC=C	0.0
C#CC/C=C\C(=O)CC=C	2.1